## Bonds broken and formed, calculated (isolated molecules, 298.15 K, bond dissociation enthalpies in kcal/mol, ±0.5 kcal/mol)

CN=CCc1ccc(F)cc1 + hydrogen peroxide (OO) → methanol (CO) + ON=CCc1ccc(F)cc1
Broken: C-N in CN=CCc1ccc(F)cc1 74.7, O-O in hydrogen peroxide (OO) 50.1
Formed: C-O in methanol (CO) 91.8, N-O in ON=CCc1ccc(F)cc1 61.9
ΔH = 124.8 - 153.7 = -28.9 kcal/mol

CN=CCc1ccncc1 + hydrogen bromide (Br) → bromomethane (CBr) + N=CCc1ccncc1
Broken: C-N in CN=CCc1ccncc1 75.0, Br-H in hydrogen bromide (Br) 87.2
Formed: C-Br in bromomethane (CBr) 70.2, N-H in N=CCc1ccncc1 90.3
ΔH = 162.2 - 160.5 = 1.7 kcal/mol